Computed bond dissociation enthalpy by substituent (isolated molecules, 298.15 K, ±0.02 eV)

substituent: molecule; product; bond dissociation enthalpy (eV)
carbamoyl: NC(=O)CC(=O)CCl; NC(=O)[CH]C(=O)CCl + [H]; 3.926
dimethylamino: CN(C)CC(=O)CCl; CN(C)[CH]C(=O)CCl + [H]; 3.337
acetamido: CC(=O)NCC(=O)CCl; CC(=O)N[CH]C(=O)CCl + [H]; 3.455
methoxy: COCC(=O)CCl; CO[CH]C(=O)CCl + [H]; 3.631
H: CC(=O)CCl; [CH2]C(=O)CCl + [H]; 4.157